Bond strengths (calculated, isolated molecules, 298.15 K, ±2 kJ/mol)

C=CC(NC(C)=O)SC=CN(C)C:

bond	radicals formed	bond dissociation enthalpy (kJ/mol)
C-H	[CH]=CC(NC(C)=O)SC=CN(C)C + [H] (hydrogen atom)	465
C-H	C=[C]C(NC(C)=O)SC=CN(C)C + [H] (hydrogen atom)	460
C-H	C=CC(NC(C)=O)SC=[C]N(C)C + [H] (hydrogen atom)	437
N-H	C=CC([N]C(C)=O)SC=CN(C)C + [H] (hydrogen atom)	436
C-H	C=CC(NC(C)=O)S[C]=CN(C)C + [H] (hydrogen atom)	431
C-H	[CH2]C(=O)NC(C=C)SC=CN(C)C + [H] (hydrogen atom)	411
C-N	[CH]=CSC(C=C)NC(C)=O + C[N]C	403
C-N	C=CC([NH])SC=CN(C)C + C[C]=O (acetyl radical)	397
C-C	[CH]=C (vinyl radical) + CC(=O)N[CH]SC=CN(C)C	390
C-H	[CH2]N(C)C=CSC(C=C)NC(C)=O + [H] (hydrogen atom)	388
C-S	C=CC([S])NC(C)=O + [CH]=CN(C)C	375
C-C	C=CC(N[C]=O)SC=CN(C)C + [CH3] (methyl radical)	370
C-H	C=C[C](NC(C)=O)SC=CN(C)C + [H] (hydrogen atom)	338
C-N	C=C[CH]SC=CN(C)C + CC([NH])=O	329
C-N	C=CC(NC(C)=O)SC=C[N]C + [CH3] (methyl radical)	276
C-S	C=C[CH]NC(C)=O + CN(C)C=C[S]	168

C=CC(O)SC=CBr:

bond	radicals formed	bond dissociation enthalpy (kJ/mol)
C-H	[CH]=CC(O)SC=CBr + [H] (hydrogen atom)	469
C-H	C=[C]C(O)SC=CBr + [H] (hydrogen atom)	460
C-H	C=CC(O)SC=[C]Br + [H] (hydrogen atom)	457
C-H	C=CC(O)S[C]=CBr + [H] (hydrogen atom)	437
O-H	C=CC([O])SC=CBr + [H] (hydrogen atom)	435
C-C	[CH]=C (vinyl radical) + O[CH]SC=CBr	400
C-S	C=CC(O)[S] + [CH]=CBr	363
C-Br	[CH]=CSC(O)C=C + [Br] (bromine atom)	340
C-H	C=C[C](O)SC=CBr + [H] (hydrogen atom)	337
C-O	C=C[CH]SC=CBr + [OH] (hydroxyl radical)	337
C-S	C=C[CH]O + [S]C=CBr	209

C=CC(O)SC=CC(F)F:

bond	radicals formed	bond dissociation enthalpy (kJ/mol)
C-H	C=CC(O)SC=[C]C(F)F + [H] (hydrogen atom)	472
C-H	[CH]=CC(O)SC=CC(F)F + [H] (hydrogen atom)	470
C-H	C=[C]C(O)SC=CC(F)F + [H] (hydrogen atom)	461
C-H	C=CC(O)S[C]=CC(F)F + [H] (hydrogen atom)	441
C-C	[CH]=CSC(O)C=C + F[CH]F	439
O-H	C=CC([O])SC=CC(F)F + [H] (hydrogen atom)	435
C-F	C=CC(O)SC=C[CH]F + [F] (fluorine atom)	431
C-C	[CH]=C (vinyl radical) + O[CH]SC=CC(F)F	400
C-H	C=CC(O)SC=C[C](F)F + [H] (hydrogen atom)	372
C-S	C=CC(O)[S] + [CH]=CC(F)F	366
C-O	C=C[CH]SC=CC(F)F + [OH] (hydroxyl radical)	337
C-H	C=C[C](O)SC=CC(F)F + [H] (hydrogen atom)	335
C-S	C=C[CH]O + FC(F)C=C[S]	220

C=CC(O)SC=CP(C)C:

bond	radicals formed	bond dissociation enthalpy (kJ/mol)
C-H	[CH]=CC(O)SC=CP(C)C + [H] (hydrogen atom)	472
C-H	C=[C]C(O)SC=CP(C)C + [H] (hydrogen atom)	461
C-H	C=CC(O)S[C]=CP(C)C + [H] (hydrogen atom)	437
O-H	C=CC([O])SC=CP(C)C + [H] (hydrogen atom)	431
C-H	C=CC(O)SC=[C]P(C)C + [H] (hydrogen atom)	427
C-H	[CH2]P(C)C=CSC(O)C=C + [H] (hydrogen atom)	409
C-C	[CH]=C (vinyl radical) + CP(C)C=CS[CH]O	396
C-S	C=CC(O)[S] + [CH]=CP(C)C	362
C-P	[CH]=CSC(O)C=C + C[P]C	358
C-H	C=C[C](O)SC=CP(C)C + [H] (hydrogen atom)	334
C-O	C=C[CH]SC=CP(C)C + [OH] (hydroxyl radical)	327
C-P	C=CC(O)SC=C[P]C + [CH3] (methyl radical)	289
C-S	C=C[CH]O + CP(C)C=C[S]	205

C=CC(O)SC=Cc1ccco1:

bond	radicals formed	bond dissociation enthalpy (kJ/mol)
C-C	[CH]=CSC(O)C=C + [c]1ccco1	533
C-H	C=CC(O)SC=Cc1c[c]co1 + [H] (hydrogen atom)	501
C-H	C=CC(O)SC=Cc1cc[c]o1 + [H] (hydrogen atom)	501
C-H	C=CC(O)SC=Cc1[c]cco1 + [H] (hydrogen atom)	498
C-H	[CH]=CC(O)SC=Cc1ccco1 + [H] (hydrogen atom)	470
C-H	C=[C]C(O)SC=Cc1ccco1 + [H] (hydrogen atom)	461
C-H	C=CC(O)S[C]=Cc1ccco1 + [H] (hydrogen atom)	446
C-H	C=CC(O)SC=[C]c1ccco1 + [H] (hydrogen atom)	438
O-H	C=CC([O])SC=Cc1ccco1 + [H] (hydrogen atom)	433
C-C	[CH]=C (vinyl radical) + O[CH]SC=Cc1ccco1	395
C-S	C=CC(O)[S] + [CH]=Cc1ccco1	373
C-H	C=C[C](O)SC=Cc1ccco1 + [H] (hydrogen atom)	333
C-O	C=C[CH]SC=Cc1ccco1 + [OH] (hydroxyl radical)	328
C-S	C=C[CH]O + [S]C=Cc1ccco1	190

C=CC(OC(C)=O)SC=CCCO:

bond	radicals formed	bond dissociation enthalpy (kJ/mol)
C-H	[CH]=CC(OC(C)=O)SC=CCCO + [H] (hydrogen atom)	464
C-H	C=[C]C(OC(C)=O)SC=CCCO + [H] (hydrogen atom)	462
C-H	C=CC(OC(C)=O)SC=[C]CCO + [H] (hydrogen atom)	448
O-H	C=CC(OC(C)=O)SC=CCC[O] + [H] (hydrogen atom)	443
C-H	C=CC(OC(C)=O)S[C]=CCCO + [H] (hydrogen atom)	433
C-C	[CH]=CSC(C=C)OC(C)=O + [CH2]CO	428
C-H	[CH2]C(=O)OC(C=C)SC=CCCO + [H] (hydrogen atom)	413
C-C	[CH]=C (vinyl radical) + CC(=O)O[CH]SC=CCCO	404
C-O	[CH2]CC=CSC(C=C)OC(C)=O + [OH] (hydroxyl radical)	399
C-O	C=CC([O])SC=CCCO + C[C]=O (acetyl radical)	398
C-C	C=CC(O[C]=O)SC=CCCO + [CH3] (methyl radical)	397
C-H	C=CC(OC(C)=O)SC=CC[CH]O + [H] (hydrogen atom)	397
C-S	C=CC([S])OC(C)=O + [CH]=CCCO	361
C-H	C=CC(OC(C)=O)SC=C[CH]CO + [H] (hydrogen atom)	359
C-H	C=C[C](OC(C)=O)SC=CCCO + [H] (hydrogen atom)	352
C-C	[CH2]C=CSC(C=C)OC(C)=O + [CH2]O	295
C-O	C=C[CH]SC=CCCO + CC([O])=O	295
C-S	C=C[CH]OC(C)=O + OCCC=C[S]	214

C=CC(OC(C)=O)SC=CS(C)=O:

bond	radicals formed	bond dissociation enthalpy (kJ/mol)
C-H	[CH]=CC(OC(C)=O)SC=CS(C)=O + [H] (hydrogen atom)	470
C-H	C=[C]C(OC(C)=O)SC=CS(C)=O + [H] (hydrogen atom)	464
C-H	C=CC(OC(C)=O)SC=[C]S(C)=O + [H] (hydrogen atom)	456
C-H	[CH2]S(=O)C=CSC(C=C)OC(C)=O + [H] (hydrogen atom)	429
C-H	C=CC(OC(C)=O)S[C]=CS(C)=O + [H] (hydrogen atom)	428
C-H	[CH2]C(=O)OC(C=C)SC=CS(C)=O + [H] (hydrogen atom)	413
C-C	[CH]=C (vinyl radical) + CC(=O)O[CH]SC=CS(C)=O	406
C-O	C=CC([O])SC=CS(C)=O + C[C]=O (acetyl radical)	401
C-C	C=CC(O[C]=O)SC=CS(C)=O + [CH3] (methyl radical)	399
C-S	C=CC([S])OC(C)=O + [CH]=CS(C)=O	362
C-H	C=C[C](OC(C)=O)SC=CS(C)=O + [H] (hydrogen atom)	353
C-O	C=C[CH]SC=CS(C)=O + CC([O])=O	299
C-S	[CH]=CSC(C=C)OC(C)=O + C[S]=O	275
C-S	C=C[CH]OC(C)=O + CS(=O)C=C[S]	224
C-S	C=CC(OC(C)=O)SC=C[S]=O + [CH3] (methyl radical)	209

C=CC(OC)SC=CC(F)(F)F:

bond	radicals formed	bond dissociation enthalpy (kJ/mol)
C-F	C=CC(OC)SC=C[C](F)F + [F] (fluorine atom)	480
C-H	C=CC(OC)SC=[C]C(F)(F)F + [H] (hydrogen atom)	479
C-H	[CH]=CC(OC)SC=CC(F)(F)F + [H] (hydrogen atom)	470
C-H	C=[C]C(OC)SC=CC(F)(F)F + [H] (hydrogen atom)	465
C-C	[CH]=CSC(C=C)OC + F[C](F)F	461
C-H	C=CC(OC)S[C]=CC(F)(F)F + [H] (hydrogen atom)	447
C-H	[CH2]OC(C=C)SC=CC(F)(F)F + [H] (hydrogen atom)	410
C-C	[CH]=C (vinyl radical) + CO[CH]SC=CC(F)(F)F	402
C-S	C=CC([S])OC + [CH]=CC(F)(F)F	373
C-O	C=CC([O])SC=CC(F)(F)F + [CH3] (methyl radical)	347
C-H	C=C[C](OC)SC=CC(F)(F)F + [H] (hydrogen atom)	346
C-O	C=C[CH]SC=CC(F)(F)F + C[O] (methoxy radical)	295
C-S	C=C[CH]OC + FC(F)(F)C=C[S]	231